# Enthalpies of homolysis, computed (gas phase, 298.15 K, some bonds left out, ±0.02 eV)

## O=C(CCC#COC(F)(F)F)Nc1ccccc1

{"bond": "C-C", "radicals_formed": "O=[C]Nc1ccccc1 + [CH2]CC#COC(F)(F)F", "enthalpy_of_homolysis_ev": 3.862}
{"bond": "C-C", "radicals_formed": "[CH2]C(=O)Nc1ccccc1 + [CH2]C#COC(F)(F)F", "enthalpy_of_homolysis_ev": 3.309}
{"bond": "C-C", "radicals_formed": "[CH2]CC(=O)Nc1ccccc1 + [C]#COC(F)(F)F", "enthalpy_of_homolysis_ev": 5.352}
{"bond": "C-O", "radicals_formed": "[C]#CCCC(=O)Nc1ccccc1 + [O]C(F)(F)F", "enthalpy_of_homolysis_ev": 5.132}
{"bond": "C-O", "radicals_formed": "[O]C#CCCC(=O)Nc1ccccc1 + F[C](F)F", "enthalpy_of_homolysis_ev": 2.770}
{"bond": "C-F", "radicals_formed": "O=C(CCC#CO[C](F)F)Nc1ccccc1 + [F]", "enthalpy_of_homolysis_ev": 5.558}
{"bond": "C-N", "radicals_formed": "O=[C]CCC#COC(F)(F)F + [NH]c1ccccc1", "enthalpy_of_homolysis_ev": 3.666}
{"bond": "C-N", "radicals_formed": "[NH]C(=O)CCC#COC(F)(F)F + [c]1ccccc1", "enthalpy_of_homolysis_ev": 4.812}
{"bond": "C-H", "radicals_formed": "O=C([CH]CC#COC(F)(F)F)Nc1ccccc1 + [H]", "enthalpy_of_homolysis_ev": 4.133}
{"bond": "C-H", "radicals_formed": "O=C(C[CH]C#COC(F)(F)F)Nc1ccccc1 + [H]", "enthalpy_of_homolysis_ev": 3.901}
{"bond": "N-H", "radicals_formed": "O=C(CCC#COC(F)(F)F)[N]c1ccccc1 + [H]", "enthalpy_of_homolysis_ev": 4.199}
{"bond": "C-H", "radicals_formed": "O=C(CCC#COC(F)(F)F)Nc1[c]cccc1 + [H]", "enthalpy_of_homolysis_ev": 4.908}
{"bond": "C-H", "radicals_formed": "O=C(CCC#COC(F)(F)F)Nc1c[c]ccc1 + [H]", "enthalpy_of_homolysis_ev": 4.893}
{"bond": "C-H", "radicals_formed": "O=C(CCC#COC(F)(F)F)Nc1cc[c]cc1 + [H]", "enthalpy_of_homolysis_ev": 4.921}

## OCc1nccc(C2CC2)n1

{"bond": "C-O", "radicals_formed": "[OH] + [CH2]c1nccc(C2CC2)n1", "enthalpy_of_homolysis_ev": 3.745}
{"bond": "C-C", "radicals_formed": "[CH2]O + [c]1nccc(C2CC2)n1", "enthalpy_of_homolysis_ev": 4.335}
{"bond": "C-C", "radicals_formed": "OCc1n[c]ccn1 + [CH]1CC1", "enthalpy_of_homolysis_ev": 4.859}
{"bond": "O-H", "radicals_formed": "[O]Cc1nccc(C2CC2)n1 + [H]", "enthalpy_of_homolysis_ev": 4.736}
{"bond": "C-H", "radicals_formed": "O[CH]c1nccc(C2CC2)n1 + [H]", "enthalpy_of_homolysis_ev": 3.491}
{"bond": "C-H", "radicals_formed": "OCc1n[c]cc(C2CC2)n1 + [H]", "enthalpy_of_homolysis_ev": 4.649}
{"bond": "C-H", "radicals_formed": "OCc1nc[c]c(C2CC2)n1 + [H]", "enthalpy_of_homolysis_ev": 4.980}
{"bond": "C-H", "radicals_formed": "OCc1nccc([C]2CC2)n1 + [H]", "enthalpy_of_homolysis_ev": 4.428}
{"bond": "C-H", "radicals_formed": "OCc1nccc(C2[CH]C2)n1 + [H]", "enthalpy_of_homolysis_ev": 4.736}

## C#Cc1cc(C(=O)O)[nH]n1

{"bond": "C-C", "radicals_formed": "[C]#C + O=C(O)c1c[c]n[nH]1", "enthalpy_of_homolysis_ev": 6.231}
{"bond": "C-C", "radicals_formed": "C#Cc1c[c][nH]n1 + O=[C]O", "enthalpy_of_homolysis_ev": 4.931}
{"bond": "C-O", "radicals_formed": "C#Cc1cc([C]=O)[nH]n1 + [OH]", "enthalpy_of_homolysis_ev": 4.805}
{"bond": "C-H", "radicals_formed": "[C]#Cc1cc(C(=O)O)[nH]n1 + [H]", "enthalpy_of_homolysis_ev": 5.714}
{"bond": "C-H", "radicals_formed": "C#Cc1[c]c(C(=O)O)[nH]n1 + [H]", "enthalpy_of_homolysis_ev": 5.303}
{"bond": "O-H", "radicals_formed": "C#Cc1cc(C([O])=O)[nH]n1 + [H]", "enthalpy_of_homolysis_ev": 4.874}
{"bond": "N-H", "radicals_formed": "C#CC1=N[N]C(C(=O)O)=C1 + [H]", "enthalpy_of_homolysis_ev": 4.684}

## O=C1CCC(C2CC2)CC1Cc1ccccc1

{"bond": "C-C", "radicals_formed": "O=C1CC[CH]CC1Cc1ccccc1 + [CH]1CC1", "enthalpy_of_homolysis_ev": 4.278}
{"bond": "C-C", "radicals_formed": "O=C1[CH]CC(C2CC2)CC1 + [CH2]c1ccccc1", "enthalpy_of_homolysis_ev": 3.024}
{"bond": "C-C", "radicals_formed": "[CH2]C1CC(C2CC2)CCC1=O + [c]1ccccc1", "enthalpy_of_homolysis_ev": 4.497}
{"bond": "C-H", "radicals_formed": "O=C1[CH]CC(C2CC2)CC1Cc1ccccc1 + [H]", "enthalpy_of_homolysis_ev": 4.007}
{"bond": "C-H", "radicals_formed": "O=C1C[CH]C(C2CC2)CC1Cc1ccccc1 + [H]", "enthalpy_of_homolysis_ev": 4.291}
{"bond": "C-H", "radicals_formed": "O=C1CC[C](C2CC2)CC1Cc1ccccc1 + [H]", "enthalpy_of_homolysis_ev": 4.218}
{"bond": "C-H", "radicals_formed": "O=C1CCC([C]2CC2)CC1Cc1ccccc1 + [H]", "enthalpy_of_homolysis_ev": 4.606}
{"bond": "C-H", "radicals_formed": "O=C1CCC(C2[CH]C2)CC1Cc1ccccc1 + [H]", "enthalpy_of_homolysis_ev": 4.721}
{"bond": "C-H", "radicals_formed": "O=C1CCC(C2CC2)[CH]C1Cc1ccccc1 + [H]", "enthalpy_of_homolysis_ev": 4.306}
{"bond": "C-H", "radicals_formed": "O=C1CCC(C2CC2)C[C]1Cc1ccccc1 + [H]", "enthalpy_of_homolysis_ev": 3.787}
{"bond": "C-H", "radicals_formed": "O=C1CCC(C2CC2)CC1[CH]c1ccccc1 + [H]", "enthalpy_of_homolysis_ev": 3.847}
{"bond": "C-H", "radicals_formed": "O=C1CCC(C2CC2)CC1Cc1[c]cccc1 + [H]", "enthalpy_of_homolysis_ev": 4.882}
{"bond": "C-H", "radicals_formed": "O=C1CCC(C2CC2)CC1Cc1c[c]ccc1 + [H]", "enthalpy_of_homolysis_ev": 4.876}
{"bond": "C-H", "radicals_formed": "O=C1CCC(C2CC2)CC1Cc1cc[c]cc1 + [H]", "enthalpy_of_homolysis_ev": 4.895}

## COc1nc2ccc(C#N)cc2[nH]1

{"bond": "C-O", "radicals_formed": "[CH3] + N#Cc1ccc2nc([O])[nH]c2c1", "enthalpy_of_homolysis_ev": 2.697}
{"bond": "C-O", "radicals_formed": "C[O] + N#Cc1ccc2n[c][nH]c2c1", "enthalpy_of_homolysis_ev": 4.895}
{"bond": "C-C", "radicals_formed": "COc1nc2cc[c]cc2[nH]1 + [C]#N", "enthalpy_of_homolysis_ev": 5.872}
{"bond": "C-H", "radicals_formed": "[CH2]Oc1nc2ccc(C#N)cc2[nH]1 + [H]", "enthalpy_of_homolysis_ev": 4.342}
{"bond": "C-H", "radicals_formed": "COc1nc2[c]cc(C#N)cc2[nH]1 + [H]", "enthalpy_of_homolysis_ev": 4.993}
{"bond": "C-H", "radicals_formed": "COc1nc2c[c]c(C#N)cc2[nH]1 + [H]", "enthalpy_of_homolysis_ev": 4.977}
{"bond": "C-H", "radicals_formed": "COc1nc2ccc(C#N)[c]c2[nH]1 + [H]", "enthalpy_of_homolysis_ev": 5.001}
{"bond": "N-H", "radicals_formed": "COC1=Nc2ccc(C#N)cc2[N]1 + [H]", "enthalpy_of_homolysis_ev": 4.178}

## O=[N+]([O-])N=CC=CC(F)F

{"bond": "C-C", "radicals_formed": "[CH]=CC=N[N+](=O)[O-] + F[CH]F", "enthalpy_of_homolysis_ev": 4.513}
{"bond": "C-F", "radicals_formed": "O=[N+]([O-])N=CC=C[CH]F + [F]", "enthalpy_of_homolysis_ev": 4.264}
{"bond": "C-H", "radicals_formed": "O=[N+]([O-])N=[C]C=CC(F)F + [H]", "enthalpy_of_homolysis_ev": 4.522}
{"bond": "C-H", "radicals_formed": "O=[N+]([O-])N=C[C]=CC(F)F + [H]", "enthalpy_of_homolysis_ev": 4.639}
{"bond": "C-H", "radicals_formed": "O=[N+]([O-])N=CC=[C]C(F)F + [H]", "enthalpy_of_homolysis_ev": 4.930}
{"bond": "C-H", "radicals_formed": "O=[N+]([O-])N=CC=C[C](F)F + [H]", "enthalpy_of_homolysis_ev": 3.619}
{"bond": "N-N", "radicals_formed": "O=[N+][O-] + [N]=CC=CC(F)F", "enthalpy_of_homolysis_ev": 1.569}

## CCCCCC(C)=O

{"bond": "C-C", "radicals_formed": "[CH3] + [CH2]CCCC(C)=O", "enthalpy_of_homolysis_ev": 3.873}
{"bond": "C-C", "radicals_formed": "[CH2]C + [CH2]CCC(C)=O", "enthalpy_of_homolysis_ev": 3.842}
{"bond": "C-C", "radicals_formed": "[CH2]CC + [CH2]CC(C)=O", "enthalpy_of_homolysis_ev": 3.860}
{"bond": "C-C", "radicals_formed": "[CH2]CCC + [CH2]C(C)=O", "enthalpy_of_homolysis_ev": 3.637}
{"bond": "C-C", "radicals_formed": "[CH2]CCCC + C[C]=O", "enthalpy_of_homolysis_ev": 3.632}
{"bond": "C-C", "radicals_formed": "CCCCC[C]=O + [CH3]", "enthalpy_of_homolysis_ev": 3.660}
{"bond": "C-H", "radicals_formed": "[CH2]CCCCC(C)=O + [H]", "enthalpy_of_homolysis_ev": 4.398}
{"bond": "C-H", "radicals_formed": "C[CH]CCCC(C)=O + [H]", "enthalpy_of_homolysis_ev": 4.291}
{"bond": "C-H", "radicals_formed": "CC[CH]CCC(C)=O + [H]", "enthalpy_of_homolysis_ev": 4.294}
{"bond": "C-H", "radicals_formed": "CCC[CH]CC(C)=O + [H]", "enthalpy_of_homolysis_ev": 4.302}
{"bond": "C-H", "radicals_formed": "CCCC[CH]C(C)=O + [H]", "enthalpy_of_homolysis_ev": 3.981}
{"bond": "C-H", "radicals_formed": "[CH2]C(=O)CCCCC + [H]", "enthalpy_of_homolysis_ev": 4.185}

## N#CCCNC(=O)C(N)CCl

{"bond": "C-C", "radicals_formed": "[C]#N + [CH2]CNC(=O)C(N)CCl", "enthalpy_of_homolysis_ev": 5.318}
{"bond": "C-C", "radicals_formed": "[CH2]C#N + [CH2]NC(=O)C(N)CCl", "enthalpy_of_homolysis_ev": 3.356}
{"bond": "C-N", "radicals_formed": "[CH2]CC#N + [NH]C(=O)C(N)CCl", "enthalpy_of_homolysis_ev": 4.349}
{"bond": "C-N", "radicals_formed": "N#CCC[NH] + NC([C]=O)CCl", "enthalpy_of_homolysis_ev": 4.413}
{"bond": "C-C", "radicals_formed": "N#CCCN[C]=O + N[CH]CCl", "enthalpy_of_homolysis_ev": 3.537}
{"bond": "C-N", "radicals_formed": "N#CCCNC(=O)[CH]CCl + [NH2]", "enthalpy_of_homolysis_ev": 3.671}
{"bond": "C-C", "radicals_formed": "N#CCCNC(=O)[CH]N + [CH2]Cl", "enthalpy_of_homolysis_ev": 3.154}
{"bond": "C-Cl", "radicals_formed": "[CH2]C(N)C(=O)NCCC#N + [Cl]", "enthalpy_of_homolysis_ev": 3.713}
{"bond": "C-H", "radicals_formed": "N#C[CH]CNC(=O)C(N)CCl + [H]", "enthalpy_of_homolysis_ev": 4.064}
{"bond": "C-H", "radicals_formed": "N#CC[CH]NC(=O)C(N)CCl + [H]", "enthalpy_of_homolysis_ev": 4.136}
{"bond": "N-H", "radicals_formed": "N#CCC[N]C(=O)C(N)CCl + [H]", "enthalpy_of_homolysis_ev": 4.833}
{"bond": "C-H", "radicals_formed": "N#CCCNC(=O)[C](N)CCl + [H]", "enthalpy_of_homolysis_ev": 3.713}
{"bond": "N-H", "radicals_formed": "N#CCCNC(=O)C([NH])CCl + [H]", "enthalpy_of_homolysis_ev": 4.401}
{"bond": "C-H", "radicals_formed": "N#CCCNC(=O)C(N)[CH]Cl + [H]", "enthalpy_of_homolysis_ev": 4.265}